Proton affinities, calculated (gas phase, 298.15 K, from a machine-learned potential, ±0.02 eV):

CC(C)(C)CNc1cccc(N)c1:

ion formed: atom, proton affinity (eV)
CC(C)(C)C[NH2+]c1cccc(N)c1: N, 9.869
CC(C)(C)CNc1cccc([NH3+])c1: N, 9.444

CC(C)(C)CNc1cccc(O)c1:

CC(C)(C)C[NH2+]c1cccc(O)c1: N, 9.739
CC(C)(C)CNc1cccc([OH2+])c1: O, 8.042

CC(C)(C)CNc1cccc(S)c1:

CC(C)(C)C[NH2+]c1cccc(S)c1: N, 9.672
CC(C)(C)CNc1cccc([SH2+])c1: S, 8.513

CC(C)(C)CNc1ccccc1:

CC(C)(C)C[NH2+]c1ccccc1: N, 9.728